**Isomers of C16H23N3O4 (calculated, isolated molecules, 298.15 K, ±0.3 kcal/mol)**

isomer	ΔH relative to the lowest isomer listed (kcal/mol)
C=C[C@H]1CC[C@](C(=O)OC)([C@H](OCC)Oc2ccncn2)NC1	0.0
C=C[C@H]1CC[C@](C(=O)OC)([C@@H](OCC)Oc2ccncn2)NC1	0.8
C=C[C@H]1CC[C@@](C(=O)OC)([C@H](OCC)Oc2ccncn2)NC1	3.2